Proton affinities, computed (gas phase, 298.15 K, ±0.02 eV)

C=COC(N)C=CCN

ion formed	atom	proton affinity (eV)
C=COC(N)C=CC[NH3+]	N	10.006
C=COC([NH3+])C=CCN	N	9.876

C=COCC=CC#CC

ion formed	atom	proton affinity (eV)
C=C[OH+]CC=CC#CC	O	8.498

C=COCC=CC#N

ion formed	atom	proton affinity (eV)
C=COCC=CC#[NH+]	N	8.383
C=C[OH+]CC=CC#N	O	7.957